Calculated reaction energies (isolated molecules, 298.15 K, ±0.7 kcal/mol)

reaction: type | heat of reaction (kcal/mol) | Gibbs energy of reaction (kcal/mol)
CP(C)C=C(C1CC1)S(C)(=O)=O + [H][H] (hydrogen) -> CCCC(=CP(C)C)S(C)(=O)=O: opening of the three-membered ring with hydrogen | -35.6 | -28.4
CP(C)C=C(C1CC1)S(C)(=O)=O + BrBr (bromine) -> CP(C)C(Br)C(Br)(C1CC1)S(C)(=O)=O: addition of bromine to the C=C bond | -20.0 | -7.3
CP(C)C=C(C1CC1)S(C)(=O)=O + O (water) -> CP(C)C(O)C(C1CC1)S(C)(=O)=O: addition of water to the C=C bond | -9.7 | 2.3
CP(C)C=C(C1CC1)S(C)(=O)=O + C (methane) -> CC1CC1 (methylcyclopropane) + CP(C)C=CS(C)(=O)=O: exchange of groups with methane | 6.2 | 3.4
CP(C)C=C(C1CC1)S(C)(=O)=O + O (water) -> CP(C)CC(O)(C1CC1)S(C)(=O)=O: addition of water to the C=C bond | -13.8 | -1.9
CP(C)C=C(C1CC1)S(C)(=O)=O + Cl (hydrogen chloride) -> CP(C)CC(Cl)(C1CC1)S(C)(=O)=O: addition of hydrogen chloride to the C=C bond | -13.1 | -1.7
CP(C)C=C(C1CC1)S(C)(=O)=O + ClCl (chlorine) -> CP(C=C(C1CC1)S(C)(=O)=O)CCl + Cl (hydrogen chloride): chlorination of a saturated carbon | -26.8 | -25.9
CP(C)C=C(C1CC1)S(C)(=O)=O + C=CC=C (1,3-butadiene) -> CP(C)C1CC=CCC1(C1CC1)S(C)(=O)=O: Diels-Alder reaction with 1,3-butadiene | -34.5 | -17.9